**Calculated conformers (gas phase, atoms numbered as in the SMILES, hydrogens last, from a machine-learned potential, ±0.4 kJ/mol)**

C=C(CO/C=C\C1CCC1)c1ccc(N)cc1:

conformer,shape,ΔE (kJ/mol)
1,C1-C2-C3-O4 -132°; C2-C3-O4-C5 64°; C3-O4-C5-C6 -140°; C5-C6-C7-C8 121°; C1-C2-C11-C12 26°,0.0
2,C1-C2-C3-O4 113°; C2-C3-O4-C5 -65°; C3-O4-C5-C6 154°; C5-C6-C7-C8 134°; C1-C2-C11-C12 27°,5.3
3,C1-C2-C3-O4 -128°; C2-C3-O4-C5 -159°; C3-O4-C5-C6 146°; C5-C6-C7-C8 127°; C1-C2-C11-C12 25°,7.8
4,C1-C2-C3-O4 -127°; C2-C3-O4-C5 -173°; C3-O4-C5-C6 170°; C5-C6-C7-C8 -54°; C1-C2-C11-C12 32°,10.2
5,C1-C2-C3-O4 127°; C2-C3-O4-C5 169°; C3-O4-C5-C6 -173°; C5-C6-C7-C8 53°; C1-C2-C11-C12 -28°,10.3

C=C(CO/C=C/C1CCC1)c1ccccc1:

conformer,shape,ΔE (kJ/mol)
1,C1-C2-C3-O4 -127°; C2-C3-O4-C5 -176°; C3-O4-C5-C6 -1°; C5-C6-C7-C8 128°; C1-C2-C11-C12 -151°,0.0
2,C1-C2-C3-O4 -127°; C2-C3-O4-C5 -178°; C3-O4-C5-C6 -1°; C5-C6-C7-C8 127°; C1-C2-C11-C12 30°,0.1
3,C1-C2-C3-O4 2°; C2-C3-O4-C5 180°; C3-O4-C5-C6 0°; C5-C6-C7-C8 -129°; C1-C2-C11-C12 141°,0.3
4,C1-C2-C3-O4 -142°; C2-C3-O4-C5 70°; C3-O4-C5-C6 1°; C5-C6-C7-C8 127°; C1-C2-C11-C12 33°,0.8
5,C1-C2-C3-O4 -126°; C2-C3-O4-C5 -173°; C3-O4-C5-C6 -2°; C5-C6-C7-C8 -9°; C1-C2-C11-C12 29°,3.5

C=C(CO/C=C\C1CCC1)c1ccccc1:

conformer,shape,ΔE (kJ/mol)
1,C1-C2-C3-O4 133°; C2-C3-O4-C5 -63°; C3-O4-C5-C6 142°; C5-C6-C7-C8 131°; C1-C2-C11-C12 151°,0.0
2,C1-C2-C3-O4 110°; C2-C3-O4-C5 -67°; C3-O4-C5-C6 136°; C5-C6-C7-C8 143°; C1-C2-C11-C12 15°,4.6
3,C1-C2-C3-O4 -7°; C2-C3-O4-C5 -78°; C3-O4-C5-C6 165°; C5-C6-C7-C8 131°; C1-C2-C11-C12 36°,5.9
4,C1-C2-C3-O4 128°; C2-C3-O4-C5 176°; C3-O4-C5-C6 -169°; C5-C6-C7-C8 55°; C1-C2-C11-C12 146°,9.6
5,C1-C2-C3-O4 -103°; C2-C3-O4-C5 -175°; C3-O4-C5-C6 172°; C5-C6-C7-C8 -157°; C1-C2-C11-C12 -25°,11.4